Relaxed molecules: computed positions (Å); atoms in the order of the SMILES, hydrogens last

{"atoms": ["C", "O", "C", "C", "Cl", "C", "N", "H", "H", "H", "H", "H", "H", "H", "H", "H", "H"],
 "positions": [[-1.554, 1.217, 1.599], [-0.353, 0.637, 1.136], [-0.2, 0.816, -0.253], [1.129, 0.209, -0.648], [1.294, 0.422, -2.423], [1.271, -1.265, -0.281], [0.259, -2.163, -0.799], [-2.423, 0.752, 1.124], [-1.575, 2.291, 1.396], [-1.601, 1.052, 2.672], [-0.216, 1.88, -0.513], [-1.013, 0.326, -0.8], [1.943, 0.776, -0.201], [1.261, -1.323, 0.807], [2.249, -1.605, -0.62], [-0.644, -1.959, -0.394], [0.175, -2.063, -1.803]]}

Bonds of each atom but hydrogen, with their lengths:
C1: O2 1.412, H8 1.094, H9 1.093, H10 1.087
O2: C1 1.412, C3 1.409
C3: O2 1.409, C4 1.514, H11 1.095, H12 1.096
C4: C3 1.514, Cl5 1.795, C6 1.526, H13 1.088
Cl5: C4 1.795
C6: C4 1.526, N7 1.449, H14 1.090, H15 1.089
N7: C6 1.449, H16 1.010, H17 1.012

SMILES: COC[C@H](Cl)CN


{"atoms": ["C", "C", "O", "C", "C", "C", "C", "C", "C", "C", "C", "O", "H", "H", "H", "H", "H", "H", "H", "H", "H", "H", "H", "H"],
 "positions": [[2.784, 3.83, 1.613], [1.449, 3.18, 1.365], [0.527, 3.282, 2.141], [1.324, 2.396, 0.068], [0.094, 1.558, 0.002], [0.094, 0.251, -0.296], [-1.111, -0.546, -0.349], [-1.127, -1.864, -0.635], [-2.356, -2.624, -0.669], [-2.494, -3.943, -0.923], [-1.39, -4.856, -1.214], [-1.551, -6.042, -1.426], [3.113, 4.379, 0.731], [3.528, 3.055, 1.807], [2.722, 4.494, 2.468], [1.326, 3.143, -0.734], [2.225, 1.795, -0.079], [-0.843, 2.053, 0.228], [1.031, -0.255, -0.505], [-2.048, -0.04, -0.138], [-0.188, -2.362, -0.84], [-3.256, -2.056, -0.462], [-3.477, -4.396, -0.916], [-0.376, -4.429, -1.238]]}

Bonds of each atom but hydrogen, with their lengths:
C1: C2 1.505, H13 1.090, H14 1.092, H15 1.084
C2: C1 1.505, O3 1.209, C4 1.521
O3: C2 1.209
C4: C2 1.521, C5 1.490, H16 1.096, H17 1.093
C5: C4 1.490, C6 1.341, H18 1.084
C6: C5 1.341, C7 1.446, H19 1.085
C7: C6 1.446, C8 1.349, H20 1.086
C8: C7 1.349, C9 1.445, H21 1.082
C9: C8 1.445, C10 1.350, H22 1.084
C10: C9 1.350, C11 1.462, H23 1.082
C11: C10 1.462, O12 1.216, H24 1.101
O12: C11 1.216

Double bonds: C2=O3, C5=C6, C7=C8, C9=C10, C11=O12

SMILES: CC(=O)C/C=C/C=C/C=C\C=O